Electron affinities of radicals, calculated (gas phase, 298.15 K, from a machine-learned potential, ±2 kJ/mol)

radical,anion,electron affinity (kJ/mol)
C=CCCC(=S)C([NH])=O,C=CCCC(=S)C([NH-])=O,320
C=CCCC(=S)CC[O],C=CCCC(=S)CC[O-],253
CC#CCC([O])=S,CC#CCC([O-])=S,281